# Reaction enthalpies from bond strengths, calculated (gas phase, 298.15 K, bond dissociation enthalpies in kcal/mol, ±0.5 kcal/mol)

O=Cc1cccc(C(=O)CC(=O)O)c1 + hydrogen ([H][H]) -> O=CCC(=O)O + benzaldehyde (O=Cc1ccccc1); broken C-C in O=Cc1cccc(C(=O)CC(=O)O)c1 98.5, H-H in hydrogen ([H][H]) 104.1; formed C-H in O=CCC(=O)O 90.2, C-H in benzaldehyde (O=Cc1ccccc1) 112.9; ΔH 202.6 - 203.1 = -0.5 kcal/mol

CP(C)C1(C)CCC1 + hydrogen fluoride (F) -> CC1(F)CCC1 + CPC; broken C-P in CP(C)C1(C)CCC1 70.6, F-H in hydrogen fluoride (F) 136.3; formed C-F in CC1(F)CCC1 118.2, P-H in CPC 80.1; ΔH 206.9 - 198.3 = 8.6 kcal/mol